Reaction energies, computed (gas phase, 298.15 K, ±0.03 eV):

{"reaction": "CC=C=CC(C)C + ClCl ⇌ CC=C=CC(C)CCl + Cl", "type": "chlorination of a saturated carbon", "delta_h_ev": -1.224, "delta_g_ev": -1.201}
{"reaction": "CC=C=CC(C)C + [H][H] ⇌ CC=CCC(C)C", "type": "hydrogenation of the C=C bond", "delta_h_ev": -1.722, "delta_g_ev": -1.338}
{"reaction": "CC(=O)OC(O)C(O)CCC#N + C ⇌ CC + N#CCCC(O)C(O)OC=O", "type": "exchange of groups with methane", "delta_h_ev": 0.556, "delta_g_ev": 0.563}
{"reaction": "CC(=O)OC(O)C(O)CCC#N + O ⇌ CC(=O)O + N#CCCC(O)C(O)O", "type": "hydrolysis of the C(=O)-O bond", "delta_h_ev": 0.111, "delta_g_ev": 0.037}
{"reaction": "CC(C)(C)c1nc(S)cc(CN)n1 + O[N+](=O)[O-] ⇌ CC(C)(C)c1nc(S)c([N+](=O)[O-])c(CN)n1 + O", "type": "nitration of the aromatic ring with nitric acid", "delta_h_ev": -1.035, "delta_g_ev": -0.931}
{"reaction": "CC(C)(C)c1nc(S)cc(CN)n1 + C ⇌ CN + Cc1cc(S)nc(C(C)(C)C)n1", "type": "exchange of groups with methane", "delta_h_ev": 0.184, "delta_g_ev": 0.083}
{"reaction": "O=[N+]([O-])C1CCO1 + 3 [H][H] ⇌ NC1CCO1 + 2 O", "type": "reduction of the nitro group with hydrogen", "delta_h_ev": -4.810, "delta_g_ev": -4.657}
{"reaction": "O=[N+]([O-])C1CCO1 + ClCl ⇌ O=[N+]([O-])C1OCC1Cl + Cl", "type": "chlorination of a saturated carbon", "delta_h_ev": -1.140, "delta_g_ev": -1.105}
{"reaction": "C=CBCS(C)=O + Cl ⇌ CC(Cl)BCS(C)=O", "type": "addition of hydrogen chloride to the C=C bond", "delta_h_ev": -0.633, "delta_g_ev": -0.158}
{"reaction": "C=CBCS(C)=O + Br ⇌ CS(=O)CBCCBr", "type": "addition of hydrogen bromide to the C=C bond", "delta_h_ev": -0.635, "delta_g_ev": -0.160}
{"reaction": "CS(=O)(=O)C1CC(CN)CCC1F + ClCl ⇌ CS(=O)(=O)C1C(F)CCC(CN)C1Cl + Cl", "type": "chlorination of a saturated carbon", "delta_h_ev": -1.133, "delta_g_ev": -1.084}
{"reaction": "CS(=O)(=O)C1CC(CN)CCC1F + ClCl ⇌ CS(=O)(=O)C1CC(C(N)Cl)CCC1F + Cl", "type": "chlorination of a saturated carbon", "delta_h_ev": -1.518, "delta_g_ev": -1.468}
{"reaction": "CC(C)C(S)NC(=O)c1ccccc1 + ClCl ⇌ CC(C)C(S)NC(=O)c1ccccc1Cl + Cl", "type": "chlorination of the aromatic ring", "delta_h_ev": -1.175, "delta_g_ev": -1.136}
{"reaction": "CC(C)C(S)NC(=O)c1ccccc1 + ClCl ⇌ CC(C)C(S)NC(=O)c1cccc(Cl)c1 + Cl", "type": "chlorination of the aromatic ring", "delta_h_ev": -1.271, "delta_g_ev": -1.234}